# Conformers (calculated, gas phase, atoms numbered as in the SMILES, hydrogens last, ±0.4 kJ/mol)

## OCCc1ccc(S)s1

{"conformer": "1", "shape": "H10-O1-C2-C3 59°; O1-C2-C3-C4 -62°; C2-C3-C4-C5 95°; C6-C7-S8-H17 104°", "delta_e_kj_per_mol": 0.0}
{"conformer": "2", "shape": "H10-O1-C2-C3 -180°; O1-C2-C3-C4 -180°; C2-C3-C4-C5 110°; C6-C7-S8-H17 106°", "delta_e_kj_per_mol": 5.5}
{"conformer": "3", "shape": "H10-O1-C2-C3 -68°; O1-C2-C3-C4 -175°; C2-C3-C4-C5 110°; C6-C7-S8-H17 -102°", "delta_e_kj_per_mol": 6.5}
{"conformer": "4", "shape": "H10-O1-C2-C3 69°; O1-C2-C3-C4 178°; C2-C3-C4-C5 106°; C6-C7-S8-H17 103°", "delta_e_kj_per_mol": 6.7}
{"conformer": "5", "shape": "H10-O1-C2-C3 -64°; O1-C2-C3-C4 65°; C2-C3-C4-C5 92°; C6-C7-S8-H17 -179°", "delta_e_kj_per_mol": 8.7}

## CC(=O)C[C@@H](Br)Cc1ccncc1

{"conformer": "1", "shape": "C1-C2-C4-C5 167°; C2-C4-C5-Br6 174°; C4-C5-C7-C8 -43°; C5-C7-C8-C9 97°", "delta_e_kj_per_mol": 0.0}
{"conformer": "2", "shape": "C1-C2-C4-C5 118°; C2-C4-C5-Br6 -59°; C4-C5-C7-C8 62°; C5-C7-C8-C9 76°", "delta_e_kj_per_mol": 2.6}
{"conformer": "3", "shape": "C1-C2-C4-C5 -151°; C2-C4-C5-Br6 71°; C4-C5-C7-C8 64°; C5-C7-C8-C9 69°", "delta_e_kj_per_mol": 3.1}
{"conformer": "4", "shape": "C1-C2-C4-C5 -131°; C2-C4-C5-Br6 67°; C4-C5-C7-C8 -51°; C5-C7-C8-C9 91°", "delta_e_kj_per_mol": 5.7}

## F[C@@H]1NCS[C@@H]1/N=C/[C@@H]1CCSCS1

{"conformer": "1", "shape": "S5-C6-N7-C8 118°; N7-C8-C9-C10 5°; C8 on C9 axial", "delta_e_kj_per_mol": 0.0}
{"conformer": "2", "shape": "S5-C6-N7-C8 116°; N7-C8-C9-C10 1°; C8 on C9 axial", "delta_e_kj_per_mol": 0.1}
{"conformer": "3", "shape": "S5-C6-N7-C8 114°; N7-C8-C9-C10 0°; C8 on C9 equatorial", "delta_e_kj_per_mol": 6.6}
{"conformer": "4", "shape": "S5-C6-N7-C8 117°; N7-C8-C9-C10 -114°; C8 on C9 equatorial", "delta_e_kj_per_mol": 7.7}

## CN(C[C@@H](Cl)C(=O)O[C@@H]1C[C@@H]2CCCO[C@@H]21)c1nscc1N

{"conformer": "1", "shape": "C1-N2-C3-C4 78°; N2-C3-C4-Cl5 -91°; C3-C4-C6-O7 71°; C4-C6-O8-C9 178°; C6-O8-C9-C10 172°; C10 on C11 axial; C9 on C16 axial; hydrogen bond N22-H···O7 2.05 Å", "delta_e_kj_per_mol": 0.0}
{"conformer": "2", "shape": "C1-N2-C3-C4 -163°; N2-C3-C4-Cl5 61°; C3-C4-C6-O7 -29°; C4-C6-O8-C9 -176°; C6-O8-C9-C10 169°; C10 on C11 axial; C9 on C16 axial", "delta_e_kj_per_mol": 1.0}
{"conformer": "3", "shape": "C1-N2-C3-C4 163°; N2-C3-C4-Cl5 -171°; C3-C4-C6-O7 107°; C4-C6-O8-C9 174°; C6-O8-C9-C10 -87°", "delta_e_kj_per_mol": 3.8}
{"conformer": "4", "shape": "C1-N2-C3-C4 72°; N2-C3-C4-Cl5 63°; C3-C4-C6-O7 113°; C4-C6-O8-C9 -178°; C6-O8-C9-C10 169°; C10 on C11 axial; C9 on C16 axial", "delta_e_kj_per_mol": 10.3}
{"conformer": "5", "shape": "C1-N2-C3-C4 159°; N2-C3-C4-Cl5 -171°; C3-C4-C6-O7 152°; C4-C6-O8-C9 174°; C6-O8-C9-C10 -46°; hydrogen bond N22-H···O15 2.25 Å", "delta_e_kj_per_mol": 12.2}

## CN(C[C@@H](Cl)C(=O)O[C@@H]1C[C@H]2CCCO[C@H]21)c1nscc1N

{"conformer": "1", "shape": "C1-N2-C3-C4 156°; N2-C3-C4-Cl5 -170°; C3-C4-C6-O7 -60°; C4-C6-O8-C9 -167°; C6-O8-C9-C10 -150°; hydrogen bond N22-H···O15 2.18 Å", "delta_e_kj_per_mol": 0.0}
{"conformer": "2", "shape": "C1-N2-C3-C4 -53°; N2-C3-C4-Cl5 -178°; C3-C4-C6-O7 129°; C4-C6-O8-C9 176°; C6-O8-C9-C10 179°", "delta_e_kj_per_mol": 5.3}
{"conformer": "3", "shape": "C1-N2-C3-C4 -165°; N2-C3-C4-Cl5 60°; C3-C4-C6-O7 -24°; C4-C6-O8-C9 175°; C6-O8-C9-C10 -78°", "delta_e_kj_per_mol": 6.0}
{"conformer": "4", "shape": "C1-N2-C3-C4 64°; N2-C3-C4-Cl5 59°; C3-C4-C6-O7 -68°; C4-C6-O8-C9 -177°; C6-O8-C9-C10 176°", "delta_e_kj_per_mol": 18.7}